Bond dissociation enthalpies of CSC(C(=O)NC(C)=O)C(C)c1ccc(C(C)=O)nn1, calculated (isolated molecules, 298.15 K, from a machine-learned potential, ±3 kJ/mol):

bond: radicals formed, bond dissociation enthalpy (kJ/mol)
- C-S: [CH3] + CC(=O)NC(=O)C([S])C(C)c1ccc(C(C)=O)nn1, 313.7
- C-S: C[S] + CC(=O)NC(=O)[CH]C(C)c1ccc(C(C)=O)nn1, 283.4
- C-C: CS[CH]C(C)c1ccc(C(C)=O)nn1 + CC(=O)N[C]=O, 338.2
- C-N: CSC([C]=O)C(C)c1ccc(C(C)=O)nn1 + CC([NH])=O, 426.4
- C-N: CSC(C([NH])=O)C(C)c1ccc(C(C)=O)nn1 + C[C]=O, 420.6
- C-C: CSC(C(=O)N[C]=O)C(C)c1ccc(C(C)=O)nn1 + [CH3], 379.1
- C-C: CS[CH]C(=O)NC(C)=O + C[CH]c1ccc(C(C)=O)nn1, 271.1
- C-C: CSC([CH]c1ccc(C(C)=O)nn1)C(=O)NC(C)=O + [CH3], 333.1
- C-C: C[CH]C(SC)C(=O)NC(C)=O + CC(=O)c1cc[c]nn1, 420.9
- C-C: CSC(C(=O)NC(C)=O)C(C)c1cc[c]nn1 + C[C]=O, 400.1
- C-C: CSC(C(=O)NC(C)=O)C(C)c1ccc([C]=O)nn1 + [CH3], 374.5
- C-H: [CH2]SC(C(=O)NC(C)=O)C(C)c1ccc(C(C)=O)nn1 + [H], 393.7
- C-H: CS[C](C(=O)NC(C)=O)C(C)c1ccc(C(C)=O)nn1 + [H], 372.7
- N-H: CSC(C(=O)[N]C(C)=O)C(C)c1ccc(C(C)=O)nn1 + [H], 474.5
- C-H: [CH2]C(=O)NC(=O)C(SC)C(C)c1ccc(C(C)=O)nn1 + [H], 409.2
- C-H: CSC([C](C)c1ccc(C(C)=O)nn1)C(=O)NC(C)=O + [H], 375.1
- C-H: [CH2]C(c1ccc(C(C)=O)nn1)C(SC)C(=O)NC(C)=O + [H], 428.6
- C-H: CSC(C(=O)NC(C)=O)C(C)c1[c]cc(C(C)=O)nn1 + [H], 467.1
- C-H: CSC(C(=O)NC(C)=O)C(C)c1c[c]c(C(C)=O)nn1 + [H], 475.6
- C-H: [CH2]C(=O)c1ccc(C(C)C(SC)C(=O)NC(C)=O)nn1 + [H], 399.4